## Calculated conformers (isolated molecules, atoms numbered as in the SMILES, hydrogens last, ±0.004 eV)

### C#CC[C@@H]1CC[C@H]1C(C)C

conformer  shape                               ΔE (eV)
1          C2-C3-C4-C5 56°; C6-C7-C8-C9 171°   0.000
2          C2-C3-C4-C5 -66°; C6-C7-C8-C9 -67°  0.009
3          C2-C3-C4-C5 175°; C6-C7-C8-C9 60°   0.056
4          C2-C3-C4-C5 170°; C6-C7-C8-C9 -68°  0.061
5          C2-C3-C4-C5 53°; C6-C7-C8-C9 -65°   0.062

### C=C(C)[C@@H]1CC(=O)N1

conformer  shape              ΔE (eV)
1          C1-C2-C4-C5 99°    0.000
2          C1-C2-C4-C5 -123°  0.009

### Nc1ccc(C[C@@H](CC(=O)O)N=O)cc1

conformer  shape                                                                                       ΔE (eV)
1          H16-N1-C2-C3 27°; C4-C5-C6-C7 100°; C5-C6-C7-C8 -49°; C6-C7-C8-C9 -66°; C7-C8-C9-O10 -11°   0.000
2          H16-N1-C2-C3 -157°; C4-C5-C6-C7 -104°; C5-C6-C7-C8 63°; C6-C7-C8-C9 -176°; C7-C8-C9-O10 7°  0.024
3          H16-N1-C2-C3 -157°; C4-C5-C6-C7 102°; C5-C6-C7-C8 -40°; C6-C7-C8-C9 -65°; C7-C8-C9-O10 -6°  0.061
4          H16-N1-C2-C3 -26°; C4-C5-C6-C7 107°; C5-C6-C7-C8 172°; C6-C7-C8-C9 -172°; C7-C8-C9-O10 26°  0.074
5          H16-N1-C2-C3 -26°; C4-C5-C6-C7 -99°; C5-C6-C7-C8 68°; C6-C7-C8-C9 -74°; C7-C8-C9-O10 139°   0.086

### C=Cc1ccccc1/C=N/[C@@H]1CCCCN1

conformer  shape                                                                             ΔE (eV)
1          C1-C2-C3-C4 -36°; C7-C8-C9-N10 -10°; C9-N10-C11-C12 109°; N10 on C11 equatorial   0.000
2          C1-C2-C3-C4 36°; C7-C8-C9-N10 15°; C9-N10-C11-C12 -112°; N10 on C11 equatorial    0.034
3          C1-C2-C3-C4 -137°; C7-C8-C9-N10 21°; C9-N10-C11-C12 106°; N10 on C11 equatorial   0.039
4          C1-C2-C3-C4 143°; C7-C8-C9-N10 -30°; C9-N10-C11-C12 -127°; N10 on C11 equatorial  0.043
5          C1-C2-C3-C4 -34°; C7-C8-C9-N10 169°; C9-N10-C11-C12 180°; N10 on C11 equatorial   0.110

### C=Cc1ccccc1/C=N\[C@@H]1CCCCN1

conformer  shape                                                                             ΔE (eV)
1          C1-C2-C3-C4 -28°; C7-C8-C9-N10 -50°; C9-N10-C11-C12 -136°; N10 on C11 equatorial  0.000
2          C1-C2-C3-C4 -30°; C7-C8-C9-N10 108°; C9-N10-C11-C12 -111°; N10 on C11 axial       0.014
3          C1-C2-C3-C4 22°; C7-C8-C9-N10 -53°; C9-N10-C11-C12 -133°; N10 on C11 equatorial   0.020
4          C1-C2-C3-C4 29°; C7-C8-C9-N10 64°; C9-N10-C11-C12 -115°; N10 on C11 equatorial    0.050

### CC#CBCCl

conformer  shape              ΔE (eV)
1          C3-B4-C5-Cl6 0°    0.000
2          C3-B4-C5-Cl6 94°   0.013
3          C3-B4-C5-Cl6 95°   0.013
4          C3-B4-C5-Cl6 179°  0.015